Computed positions (Å) and forces (eV/Å, ±0.009), a distorted molecule. Atoms in the order of the SMILES, hydrogens last

O=C(O)c1cccc(/C=C/C(F)(F)F)c1

Energy above the relaxed shape: 1.146 eV

22
positions, forces
O 3.128 0.644 -1.499 0.057 0.056 0.235
C 2.239 0.250 -2.210 0.539 0.096 -0.454
O 2.399 0.066 -3.536 4.860 1.229 -1.215
C 0.870 -0.084 -1.743 -0.051 -0.037 -0.042
C -0.114 -0.552 -2.615 -0.047 -0.008 -0.002
C -1.372 -0.862 -2.116 0.025 0.004 0.017
C -1.642 -0.704 -0.762 -0.034 -0.003 -0.024
C -0.667 -0.228 0.118 0.040 0.002 -0.005
C -1.008 -0.071 1.535 0.020 0.009 0.000
C -0.237 0.499 2.463 -0.029 -0.010 -0.024
C -0.658 0.619 3.886 0.009 -0.011 0.022
F -1.871 0.113 4.119 -0.003 0.007 -0.005
F -0.678 1.902 4.276 -0.006 -0.006 0.000
F 0.200 -0.015 4.698 -0.002 0.007 -0.003
C 0.598 0.075 -0.391 -0.011 0.001 0.020
H 3.589 0.377 -3.786 -5.380 -1.342 1.477
H 0.110 -0.673 -3.663 0.002 -0.003 -0.006
H -2.140 -1.230 -2.780 -0.008 0.001 -0.004
H -2.624 -0.948 -0.379 0.008 -0.001 0.004
H -1.977 -0.451 1.833 -0.009 0.003 0.007
H 0.736 0.917 2.252 0.013 0.002 0.001
H 1.394 0.428 0.249 0.007 0.004 -0.001